Effects of one substituent (computed, isolated molecules, 298.15 K, ±3 kJ/mol):

Bond dissociation enthalpy:

substituent: molecule, product, bond dissociation enthalpy (kJ/mol)
hydroxy: C=CCc1cc(O)[nH]n1, C=CCC1=N[N]C(O)=C1 + [H], 393
2-thienyl: C=CCc1cc(-c2cccs2)[nH]n1, C=CCC1=N[N]C(c2cccs2)=C1 + [H], 402
acetamido: C=CCc1cc(NC(C)=O)[nH]n1, C=CCC1=N[N]C(NC(C)=O)=C1 + [H], 405
4-nitrophenyl: C=CCc1cc(-c2ccc([N+](=O)[O-])cc2)[nH]n1, C=CCC1=N[N]C(c2ccc([N+](=O)[O-])cc2)=C1 + [H], 417
benzyl: C=CCc1cc(Cc2ccccc2)[nH]n1, C=CCC1=N[N]C(Cc2ccccc2)=C1 + [H], 431
cyanomethyl: C=CCc1cc(CC#N)[nH]n1, C=CCC1=N[N]C(CC#N)=C1 + [H], 434
H: C=CCc1cc[nH]n1, C=CCC1=N[N]C=C1 + [H], 443

Deprotonation enthalpy:

substituent: molecule, product, deprotonation enthalpy (kJ/mol)
nitro: CS(=O)(=O)c1cccc(OC[N+](=O)[O-])c1, CS(=O)(=O)c1cccc(O[CH-][N+](=O)[O-])c1, 1424
formyl: CS(=O)(=O)c1cccc(OCC=O)c1, CS(=O)(=O)c1cccc(O[CH-]C=O)c1, 1431
acetyl: CC(=O)COc1cccc(S(C)(=O)=O)c1, CC(=O)[CH-]Oc1cccc(S(C)(=O)=O)c1, 1446
carboxy: CS(=O)(=O)c1cccc(OCC(=O)O)c1, CS(=O)(=O)c1cccc(O[CH-]C(=O)O)c1, 1465
methylsulfonyl: CS(=O)(=O)COc1cccc(S(C)(=O)=O)c1, CS(=O)(=O)[CH-]Oc1cccc(S(C)(=O)=O)c1, 1468
methoxycarbonyl: COC(=O)COc1cccc(S(C)(=O)=O)c1, COC(=O)[CH-]Oc1cccc(S(C)(=O)=O)c1, 1478
cyano: CS(=O)(=O)c1cccc(OCC#N)c1, CS(=O)(=O)c1cccc(O[CH-]C#N)c1, 1484
carbamoyl: CS(=O)(=O)c1cccc(OCC(N)=O)c1, CS(=O)(=O)c1cccc(O[CH-]C(N)=O)c1, 1509

carbamoyl: NC(=O)CNC(=O)c1cccc(C(N)=O)c1, NC(=O)C[N-]C(=O)c1cccc(C(N)=O)c1, 1404
formyl: NC(=O)c1cccc(C(=O)NCC=O)c1, NC(=O)c1cccc(C(=O)[N-]CC=O)c1, 1421
fluoro: NC(=O)c1cccc(C(=O)NCF)c1, NC(=O)c1cccc(C(=O)[N-]CF)c1, 1421
methylthio: CSCNC(=O)c1cccc(C(N)=O)c1, CSC[N-]C(=O)c1cccc(C(N)=O)c1, 1427
ethynyl: C#CCNC(=O)c1cccc(C(N)=O)c1, C#CC[N-]C(=O)c1cccc(C(N)=O)c1, 1428
acetoxy: CC(=O)OCNC(=O)c1cccc(C(N)=O)c1, CC(=O)OC[N-]C(=O)c1cccc(C(N)=O)c1, 1432
methoxycarbonyl: COC(=O)CNC(=O)c1cccc(C(N)=O)c1, COC(=O)C[N-]C(=O)c1cccc(C(N)=O)c1, 1441
H: CNC(=O)c1cccc(C(N)=O)c1, C[N-]C(=O)c1cccc(C(N)=O)c1, 1455